# Electron affinities of radicals (computed, isolated molecules, 298.15 K, ±2 kJ/mol)

radical: anion | electron affinity (kJ/mol)
NC(=O)CC[C](CO)C(N)=O: NC(=O)CC[C-](CO)C(N)=O | 200
NC(=O)[CH]CC(CO)C(N)=O: NC(=O)[CH-]CC(CO)C(N)=O | 217
C=CC([CH]C(=O)O)OC=CC(=O)O: C=CC([CH-]C(=O)O)OC=CC(=O)O | 264
[NH]C(=O)CCC(CO)C(N)=O: [NH-]C(=O)CCC(CO)C(N)=O | 354
[NH]C(=O)C(CO)CCC(N)=O: [NH-]C(=O)C(CO)CCC(N)=O | 369
C=CC(CC([O])=O)OC=CC(=O)O: C=CC(CC(=O)[O-])OC=CC(=O)O | 391